Calculated isomers of C4H4O2 (gas phase, 298.15 K, machine-learned potential, ±0.7 kJ/mol)

| isomer | ΔH relative to the lowest isomer listed (kJ/mol) |
| --- | --- |
| O=C=C/C=C/O | 7 |
| O=C=C/C=C\O | 0 |